Computed bond lengths and angles (gas phase, atoms numbered as in the SMILES, hydrogens last):

NCNCCO[C@H]1C[C@H](F)[C@@H]2CC[C@@]2(OCc2nc[nH]n2)S1:

| bond | length (Å) |
| --- | --- |
| N1-C2 | 1.454 |
| C2-N3 | 1.447 |
| N3-C4 | 1.454 |
| C4-C5 | 1.505 |
| C5-O6 | 1.421 |
| O6-C7 | 1.406 |
| C7-C8 | 1.526 |
| C8-C9 | 1.534 |
| C9-F10 | 1.391 |
| C9-C11 | 1.506 |
| C11-C12 | 1.541 |
| C12-C13 | 1.559 |
| C13-C14 | 1.548 |
| C14-O15 | 1.414 |
| O15-C16 | 1.413 |
| C16-C17 | 1.495 |
| C17:N18 | 1.364 |
| N18:C19 | 1.315 |
| C19:N20 | 1.342 |
| N20:N21 | 1.351 |
| C14-S22 | 1.813 |
| S22-C7 | 1.855 |
| C14-C11 | 1.528 |
| N21:C17 | 1.321 |
| N1-H23 | 1.011 |
| N1-H24 | 1.011 |
| C2-H25 | 1.099 |
| C2-H26 | 1.094 |
| N3-H27 | 1.011 |
| C4-H28 | 1.089 |
| C4-H29 | 1.100 |
| C5-H30 | 1.093 |
| C5-H31 | 1.095 |
| C7-H32 | 1.094 |
| C8-H33 | 1.088 |
| C8-H34 | 1.090 |
| C9-H35 | 1.090 |
| C11-H36 | 1.090 |
| C12-H37 | 1.087 |
| C12-H38 | 1.086 |
| C13-H39 | 1.087 |
| C13-H40 | 1.088 |
| C16-H41 | 1.092 |
| C16-H42 | 1.089 |
| C19-H43 | 1.076 |
| N20-H44 | 1.003 |

| angle | value (degrees) |
| --- | --- |
| N1-C2-N3 | 108.6 |
| C2-N3-C4 | 113.1 |
| N3-C4-C5 | 110.4 |
| C4-C5-O6 | 107.8 |
| C5-O6-C7 | 113.6 |
| O6-C7-C8 | 107.6 |
| O6-C7-S22 | 112.8 |
| C8-C7-S22 | 114.1 |
| C7-C8-C9 | 113.9 |
| C8-C9-F10 | 108.5 |
| C8-C9-C11 | 108.8 |
| F10-C9-C11 | 112.0 |
| C9-C11-C12 | 129.9 |
| C9-C11-C14 | 115.7 |

NCNCOB(O)C1(NN)CC1:

| bond | length (Å) |
| --- | --- |
| N1-C2 | 1.451 |
| C2-N3 | 1.449 |
| N3-C4 | 1.423 |
| C4-O5 | 1.439 |
| O5-B6 | 1.361 |
| B6-O7 | 1.361 |
| B6-C8 | 1.570 |
| C8-N9 | 1.458 |
| N9-N10 | 1.472 |
| C8-C11 | 1.521 |
| C11-C12 | 1.492 |
| C12-C8 | 1.507 |
| N1-H13 | 1.011 |
| N1-H14 | 1.010 |
| C2-H15 | 1.095 |
| C2-H16 | 1.097 |
| N3-H17 | 1.012 |
| C4-H18 | 1.086 |
| C4-H19 | 1.088 |
| O7-H20 | 0.974 |
| N9-H21 | 1.016 |
| N10-H22 | 1.015 |
| N10-H23 | 1.016 |
| C11-H24 | 1.080 |
| C11-H25 | 1.080 |
| C12-H26 | 1.079 |
| C12-H27 | 1.079 |

| angle | value (degrees) |
| --- | --- |
| N1-C2-N3 | 107.6 |
| C2-N3-C4 | 114.7 |
| N3-C4-O5 | 113.2 |
| C4-O5-B6 | 120.9 |
| O5-B6-O7 | 121.2 |
| O5-B6-C8 | 117.7 |
| O7-B6-C8 | 121.0 |
| B6-C8-N9 | 119.8 |
| B6-C8-C11 | 117.6 |
| B6-C8-C12 | 119.8 |
| N9-C8-C11 | 113.2 |
| N9-C8-C12 | 112.9 |
| C11-C8-C12 | 59.0 |
| C8-N9-N10 | 108.1 |

NCNCc1snnc1Cl:

| bond | length (Å) |
| --- | --- |
| N1-C2 | 1.451 |
| C2-N3 | 1.452 |
| N3-C4 | 1.457 |
| C4-C5 | 1.504 |
| C5:S6 | 1.690 |
| S6:N7 | 1.680 |
| N7:N8 | 1.291 |
| N8:C9 | 1.358 |
| C9-Cl10 | 1.711 |
| C9:C5 | 1.372 |
| N1-H11 | 1.011 |
| N1-H12 | 1.010 |
| C2-H13 | 1.094 |
| C2-H14 | 1.098 |
| N3-H15 | 1.012 |
| C4-H16 | 1.089 |
| C4-H17 | 1.086 |

| angle | value (degrees) |
| --- | --- |
| N1-C2-N3 | 108.2 |
| C2-N3-C4 | 114.4 |
| N3-C4-C5 | 114.1 |
| C4-C5-S6 | 126.5 |
| C4-C5-C9 | 127.9 |
| S6-C5-C9 | 105.6 |
| C5-S6-N7 | 94.0 |
| S6-N7-N8 | 111.4 |
| N7-N8-C9 | 112.6 |
| N8-C9-Cl10 | 119.4 |
| N8-C9-C5 | 116.4 |
| Cl10-C9-C5 | 124.2 |

NCNc1cc(C(=O)CN)nc(C(=O)Nc2ncsn2)n1:

| bond | length (Å) |
| --- | --- |
| N1-C2 | 1.435 |
| C2-N3 | 1.466 |
| N3-C4 | 1.346 |
| C4:C5 | 1.412 |
| C5:C6 | 1.372 |
| C6-C7 | 1.506 |
| C7=O8 | 1.212 |
| C7-C9 | 1.517 |
| C9-N10 | 1.445 |
| C6:N11 | 1.349 |
| N11:C12 | 1.327 |
| C12-C13 | 1.523 |
| C13=O14 | 1.203 |
| C13-N15 | 1.375 |
| N15-C16 | 1.379 |
| C16:N17 | 1.364 |
| N17:C18 | 1.307 |
| C18:S19 | 1.702 |
| S19:N20 | 1.642 |
| C12:N21 | 1.328 |
| N21:C4 | 1.339 |
| N20:C16 | 1.319 |
| N1-H22 | 1.011 |
| N1-H23 | 1.010 |
| C2-H24 | 1.087 |
| C2-H25 | 1.087 |
| N3-H26 | 1.003 |
| C5-H27 | 1.080 |
| C9-H28 | 1.091 |
| C9-H29 | 1.091 |
| N10-H30 | 1.012 |
| N10-H31 | 1.012 |
| N15-H32 | 1.010 |
| C18-H33 | 1.079 |

| angle | value (degrees) |
| --- | --- |
| N1-C2-N3 | 116.5 |
| C2-N3-C4 | 122.4 |
| N3-C4-C5 | 122.0 |
| N3-C4-N21 | 117.1 |
| C5-C4-N21 | 120.9 |
| C4-C5-C6 | 116.7 |
| C5-C6-C7 | 119.8 |
| C5-C6-N11 | 122.8 |
| C7-C6-N11 | 117.4 |
| C6-C7-O8 | 120.0 |
| C6-C7-C9 | 117.7 |
| O8-C7-C9 | 122.3 |
| C7-C9-N10 | 115.0 |
| C6-N11-C12 | 115.3 |

NCNc1cccc2cc(C(N)=O)c3ccncc3c12:

| bond | length (Å) |
| --- | --- |
| N1-C2 | 1.449 |
| C2-N3 | 1.457 |
| N3-C4 | 1.391 |
| C4:C5 | 1.393 |
| C5:C6 | 1.396 |
| C6:C7 | 1.374 |
| C7:C8 | 1.406 |
| C8:C9 | 1.430 |
| C9:C10 | 1.358 |
| C10-C11 | 1.499 |
| C11-N12 | 1.365 |
| C11=O13 | 1.216 |
| C10:C14 | 1.443 |
| C14:C15 | 1.406 |
| C15:C16 | 1.375 |
| C16:N17 | 1.345 |
| N17:C18 | 1.322 |
| C18:C19 | 1.417 |
| C19:C20 | 1.457 |
| C20:C4 | 1.431 |
| C20:C8 | 1.415 |
| C19:C14 | 1.418 |
| N1-H21 | 1.011 |
| N1-H22 | 1.011 |
| C2-H23 | 1.087 |
| C2-H24 | 1.087 |
| N3-H25 | 1.007 |
| C5-H26 | 1.080 |
| C6-H27 | 1.081 |
| C7-H28 | 1.081 |
| C9-H29 | 1.083 |
| N12-H30 | 1.004 |
| N12-H31 | 1.002 |
| C15-H32 | 1.078 |
| C16-H33 | 1.082 |
| C18-H34 | 1.079 |

| angle | value (degrees) |
| --- | --- |
| N1-C2-N3 | 118.0 |
| C2-N3-C4 | 120.5 |
| N3-C4-C5 | 119.9 |
| N3-C4-C20 | 121.3 |
| C5-C4-C20 | 118.9 |
| C4-C5-C6 | 121.9 |
| C5-C6-C7 | 120.0 |
| C6-C7-C8 | 119.5 |
| C7-C8-C9 | 118.6 |
| C7-C8-C20 | 121.6 |
| C9-C8-C20 | 119.7 |
| C8-C9-C10 | 122.8 |
| C9-C10-C11 | 119.3 |
| C9-C10-C14 | 119.1 |

NCNc1cnc2c(n1)CCC2:

| bond | length (Å) |
| --- | --- |
| N1-C2 | 1.445 |
| C2-N3 | 1.456 |
| N3-C4 | 1.373 |
| C4:C5 | 1.413 |
| C5:N6 | 1.324 |
| N6:C7 | 1.337 |
| C7:C8 | 1.385 |
| C8:N9 | 1.335 |
| C8-C10 | 1.500 |
| C10-C11 | 1.543 |
| C11-C12 | 1.544 |
| N9:C4 | 1.336 |
| C12-C7 | 1.500 |
| N1-H13 | 1.011 |
| N1-H14 | 1.011 |
| C2-H15 | 1.087 |
| C2-H16 | 1.086 |
| N3-H17 | 1.005 |
| C5-H18 | 1.084 |
| C10-H19 | 1.093 |
| C10-H20 | 1.088 |
| C11-H21 | 1.087 |
| C11-H22 | 1.090 |
| C12-H23 | 1.093 |
| C12-H24 | 1.088 |

| angle | value (degrees) |
| --- | --- |
| N1-C2-N3 | 117.3 |
| C2-N3-C4 | 120.7 |
| N3-C4-C5 | 120.3 |
| N3-C4-N9 | 118.0 |
| C5-C4-N9 | 121.6 |
| C4-C5-N6 | 122.7 |
| C5-N6-C7 | 115.3 |
| N6-C7-C8 | 122.0 |
| N6-C7-C12 | 126.7 |
| C8-C7-C12 | 111.2 |
| C7-C8-N9 | 123.5 |
| C7-C8-C10 | 110.9 |
| N9-C8-C10 | 125.7 |
| C8-N9-C4 | 114.8 |